**Geometry (calculated, gas phase, Å, at the energy minimum)**

30
C9H16BNO3
H 2.563 0.348 -3.045
C -2.420 2.021 0.574
H 0.641 1.035 1.041
O 1.601 1.753 -0.989
B -2.631 -0.742 -1.000
C 2.428 -1.074 2.537
H 3.903 0.691 -1.961
H 3.189 -1.115 1.770
C 0.713 -0.054 0.982
H -2.539 3.087 0.703
C -1.573 1.525 -0.333
H 2.694 -1.431 3.520
C -1.333 0.053 -0.555
C 1.214 -0.583 2.296
H 0.490 -0.544 3.102
N 1.641 -0.327 -0.093
O -3.848 -0.162 -1.186
H -0.601 -1.691 0.504
C 2.979 0.126 -2.065
C 2.010 0.604 -1.011
H 3.200 -0.936 -1.998
O -2.514 -2.083 -1.220
H -1.314 -0.469 1.546
H -2.996 1.379 1.231
H -3.815 0.779 -0.987
H -0.627 -0.053 -1.385
H -0.998 2.214 -0.940
H 1.970 -1.270 -0.207
H -3.348 -2.466 -1.499
C -0.679 -0.614 0.668
SMILES: C=C[C@H](C[C@H](C=C)B(O)O)NC(C)=O

29
C9H15BO4
H 1.992 -2.811 1.624
H -1.078 0.929 -0.426
C -0.568 -1.436 -1.641
C 0.976 -0.806 0.088
H -1.839 0.678 3.602
H 3.121 -0.795 -0.398
H 1.446 1.245 -0.218
H 3.757 -2.616 1.111
C 2.379 -1.305 0.206
O -1.418 -1.764 -0.843
C 0.853 0.656 0.486
C -0.722 -1.544 -3.128
H -1.933 -1.100 0.795
H 0.073 -2.165 -3.533
H -1.691 -1.969 -3.361
O 0.621 -0.927 -1.320
O -2.014 -0.674 1.661
H 0.306 -1.439 0.666
H -1.524 3.141 -1.195
H -0.629 -0.555 -3.572
B -1.383 0.526 1.733
C -0.575 2.686 0.631
H -1.030 4.588 -0.156
H -0.133 3.093 1.534
C 2.729 -2.297 1.021
C -1.065 3.516 -0.289
H 1.315 0.775 1.470
O -1.370 1.179 2.932
C -0.595 1.191 0.520
SMILES: C=C[C@@H](C[C@H](C=C)B(O)O)OC(C)=O

29
C9H15BO4
H 1.495 1.251 -0.371
H -0.019 -0.398 -1.477
H 3.333 0.150 -3.169
H -0.481 -3.870 -0.307
H -3.134 1.033 -0.977
H 1.406 1.051 2.822
H 1.559 -2.615 -2.674
C -2.186 0.633 0.892
H 0.420 3.223 3.256
C 0.052 2.604 2.452
H -0.112 -0.484 1.555
C -3.276 1.263 0.077
O -2.353 -0.084 1.842
H -3.229 2.345 0.187
O 2.754 0.296 -2.417
C 0.586 1.411 2.210
C 0.908 -0.734 -0.995
O 2.129 -1.895 -2.955
O -0.975 0.987 0.413
C -0.378 -2.880 -0.729
C 0.167 0.476 1.118
C 1.269 0.288 0.086
H -0.764 2.988 1.857
H -4.238 0.899 0.419
H -1.161 -2.537 -1.393
C 0.662 -2.099 -0.428
B 1.980 -0.794 -2.164
H 1.417 -2.477 0.257
H 2.173 -0.029 0.613
SMILES: C=C[C@H](C[C@H](C=C)B(O)O)OC(C)=O

33
C12H19NO
H -1.038 -3.615 -0.864
H -2.733 0.110 0.285
H 2.979 1.412 1.088
H 1.831 1.727 -2.275
C -1.468 -0.186 1.853
C 0.840 0.832 -0.522
O -0.399 -0.611 2.260
C -0.255 0.118 -1.313
C -1.906 -1.759 -1.336
C 2.683 0.363 1.156
H -0.316 -1.535 0.065
H -2.660 -1.241 -1.922
H 3.230 -1.721 -0.473
H 1.804 4.043 -1.518
H -2.965 -0.377 3.344
C 1.988 -0.068 -0.099
C -1.786 -3.081 -1.434
C 1.387 3.253 -0.910
H -3.257 0.991 2.258
H -0.961 0.860 -1.696
H 3.570 -0.237 1.348
H 0.965 3.531 0.048
H 1.998 0.262 2.000
H -1.975 1.071 3.486
C -2.489 0.425 2.781
H 0.393 1.239 0.390
N -1.828 -0.241 0.545
C 2.380 -1.137 -0.796
C -1.024 -0.906 -0.474
H -2.429 -3.659 -2.082
H 0.173 -0.383 -2.184
H 1.875 -1.465 -1.693
C 1.392 1.985 -1.316
SMILES: C=C[C@@H](C[C@H](C=C)C(=C)C)NC(C)=O

33
C12H19NO
C 0.047 3.689 -1.308
C -2.745 -1.542 0.166
H 1.430 2.470 0.880
C -0.293 -1.159 -0.123
H -1.623 1.100 -0.974
H 0.149 2.076 -2.626
H -0.343 -0.881 0.931
H 0.348 -3.090 -0.768
N 0.626 -2.286 -0.236
C -1.650 -1.589 -0.589
C -0.091 2.401 -1.619
C -0.585 1.315 -0.695
H -3.708 -1.844 -0.222
H 0.201 -0.220 -1.991
H 2.104 -4.359 -0.258
C 2.625 -3.568 0.277
H 3.518 -3.292 -0.281
H -2.682 1.895 0.884
H -1.742 2.302 2.426
C 0.746 1.837 1.448
H 0.627 2.262 2.443
C 0.228 0.035 -0.928
H -1.719 -1.928 -1.619
H 1.272 0.201 -0.659
C -1.730 1.989 1.390
H -2.702 -1.190 1.187
O 2.132 -1.419 1.203
C 1.783 -2.331 0.470
H 1.220 0.859 1.545
H 2.938 -3.929 1.252
H 0.391 4.402 -2.043
C -0.583 1.732 0.758
H -0.188 4.060 -0.320
SMILES: C=C[C@H](C[C@H](C=C)C(=C)C)NC(C)=O

26
C8H13BO4
H 2.001 1.575 -0.271
O -1.890 2.266 0.822
H 3.751 -0.464 -2.242
C -0.987 -1.514 -2.751
H -0.016 0.488 -1.432
H -1.769 -0.161 0.284
C -0.727 1.601 0.788
C -1.213 -0.291 2.330
H 0.226 -1.679 0.592
C -1.048 0.470 3.409
H -1.549 -1.315 2.446
C -0.912 0.107 0.909
O 2.857 -0.809 -2.177
H 1.181 -0.266 0.985
H -1.530 -0.593 -2.921
O 0.333 2.173 0.676
C 0.053 -1.558 -1.918
H -1.674 3.205 0.755
C 0.561 -0.394 -1.128
B 2.079 -0.016 -1.390
C 0.333 -0.612 0.392
H -1.310 -2.390 -3.295
H -1.254 0.084 4.396
H -0.706 1.495 3.344
H 0.581 -2.496 -1.782
O 2.629 1.093 -0.823
SMILES: C=C[C@H](C[C@H](C=C)B(O)O)C(=O)O